# Conformers (computed, isolated molecules, atoms numbered as in the SMILES, hydrogens last, from a machine-learned potential, ±0.004 eV)

## FC(F)[C@]12CCSC[C@@H](CCCc3ccccc3)[C@H]1CC2

conformer	shape	energy above the lowest (eV)
1	F1-C2-C4-C5 67°; C8-C9-C10-C11 -158°; C9-C10-C11-C12 89°; C10-C11-C12-C13 -59°; C11-C12-C13-C14 102°	0.000
2	F1-C2-C4-C5 63°; C8-C9-C10-C11 65°; C9-C10-C11-C12 177°; C10-C11-C12-C13 -63°; C11-C12-C13-C14 109°	0.010
3	F1-C2-C4-C5 -55°; C8-C9-C10-C11 -64°; C9-C10-C11-C12 -58°; C10-C11-C12-C13 -56°; C11-C12-C13-C14 107°	0.013
4	F1-C2-C4-C5 -59°; C8-C9-C10-C11 -63°; C9-C10-C11-C12 -173°; C10-C11-C12-C13 -62°; C11-C12-C13-C14 -71°	0.021
5	F1-C2-C4-C5 -54°; C8-C9-C10-C11 64°; C9-C10-C11-C12 -179°; C10-C11-C12-C13 179°; C11-C12-C13-C14 91°	0.021

## FC(F)[C@]12CCSC[C@@H](CCCc3ccccc3)[C@@H]1CC2

conformer	shape	energy above the lowest (eV)
1	F1-C2-C4-C5 -63°; C8-C9-C10-C11 -74°; C9-C10-C11-C12 175°; C10-C11-C12-C13 -65°; C11-C12-C13-C14 106°	0.000
2	F1-C2-C4-C5 179°; C8-C9-C10-C11 -70°; C9-C10-C11-C12 -175°; C10-C11-C12-C13 -180°; C11-C12-C13-C14 99°	0.011
3	F1-C2-C4-C5 59°; C8-C9-C10-C11 -68°; C9-C10-C11-C12 -58°; C10-C11-C12-C13 -53°; C11-C12-C13-C14 -66°	0.016
4	F1-C2-C4-C5 178°; C8-C9-C10-C11 -68°; C9-C10-C11-C12 -56°; C10-C11-C12-C13 -53°; C11-C12-C13-C14 115°	0.017
5	F1-C2-C4-C5 59°; C8-C9-C10-C11 60°; C9-C10-C11-C12 179°; C10-C11-C12-C13 62°; C11-C12-C13-C14 -105°	0.030

## FC(F)[C@]12SCC[C@H]1CCC[C@H]2OC(F)(F)F

conformer	shape	energy above the lowest (eV)
1	F1-C2-C4-S5 177°; C11-C12-O13-C14 -101°; C12-O13-C14-F15 177°; C2 on C4 equatorial; S5 on C4 axial; C7 on C8 equatorial; O13 on C12 equatorial	0.000
2	F1-C2-C4-S5 175°; C11-C12-O13-C14 -104°; C12-O13-C14-F15 -62°; C2 on C4 axial; S5 on C4 equatorial; C7 on C8 axial; O13 on C12 axial	0.085
3	F1-C2-C4-S5 -61°; C11-C12-O13-C14 -99°; C12-O13-C14-F15 60°; C2 on C4 equatorial; S5 on C4 axial; C7 on C8 equatorial; O13 on C12 equatorial	0.087
4	F1-C2-C4-S5 60°; C11-C12-O13-C14 -104°; C12-O13-C14-F15 -61°; C2 on C4 axial; S5 on C4 equatorial; C7 on C8 axial; O13 on C12 axial	0.161

## FC(F)[C@]12SCC[C@@H]1CCC[C@H]2OC(F)(F)F

conformer	shape	energy above the lowest (eV)
1	F1-C2-C4-S5 50°; C11-C12-O13-C14 -107°; C12-O13-C14-F15 -60°; C2 on C4 axial; S5 on C4 equatorial; C7 on C8 equatorial; O13 on C12 axial	0.000
2	F1-C2-C4-S5 179°; C11-C12-O13-C14 -111°; C12-O13-C14-F15 -59°; C2 on C4 axial; S5 on C4 equatorial; C7 on C8 equatorial; O13 on C12 axial	0.062
3	F1-C2-C4-S5 -175°; C11-C12-O13-C14 -132°; C12-O13-C14-F15 -175°	0.236
4	F1-C2-C4-S5 -65°; C11-C12-O13-C14 -130°; C12-O13-C14-F15 -60°	0.238
5	F1-C2-C4-S5 -69°; C11-C12-O13-C14 25°; C12-O13-C14-F15 -176°; C2 on C4 axial; S5 on C4 equatorial; C7 on C8 equatorial; O13 on C12 axial	0.349

## FC(F)[C@@H]1C[C@H](/N=C/[C@H]2CCc3cnncc32)C1

conformer	shape	energy above the lowest (eV)
1	F1-C2-C4-C5 172°; C5-C6-N7-C8 127°; N7-C8-C9-C10 -1°	0.000
2	F1-C2-C4-C5 51°; C5-C6-N7-C8 128°; N7-C8-C9-C10 124°	0.008
3	F1-C2-C4-C5 -69°; C5-C6-N7-C8 130°; N7-C8-C9-C10 130°	0.030

## FC(F)[C@@H]1C[C@H](/N=C\[C@H]2CCc3cnncc32)C1

conformer	shape	energy above the lowest (eV)
1	F1-C2-C4-C5 54°; C5-C6-N7-C8 179°; N7-C8-C9-C10 127°	0.000
2	F1-C2-C4-C5 53°; C5-C6-N7-C8 81°; N7-C8-C9-C10 132°	0.002
3	F1-C2-C4-C5 173°; C5-C6-N7-C8 81°; N7-C8-C9-C10 130°	0.022
4	F1-C2-C4-C5 172°; C5-C6-N7-C8 -178°; N7-C8-C9-C10 113°	0.029
5	F1-C2-C4-C5 54°; C5-C6-N7-C8 154°; N7-C8-C9-C10 82°	0.045